# Conformers of O=C(CBr)OCc1ccc(F)cc1 (calculated, gas phase, atoms numbered as in the SMILES, hydrogens last, ±0.004 eV)

conformer: shape, ΔE (eV)
1: O1-C2-C3-Br4 -106°; O1-C2-O5-C6 0°; C2-O5-C6-C7 -86°; O5-C6-C7-C8 -82°, 0.000
2: O1-C2-C3-Br4 -14°; O1-C2-O5-C6 -4°; C2-O5-C6-C7 -85°; O5-C6-C7-C8 -85°, 0.022
3: O1-C2-C3-Br4 -100°; O1-C2-O5-C6 4°; C2-O5-C6-C7 178°; O5-C6-C7-C8 113°, 0.028
4: O1-C2-C3-Br4 44°; O1-C2-O5-C6 3°; C2-O5-C6-C7 86°; O5-C6-C7-C8 85°, 0.032
5: O1-C2-C3-Br4 29°; O1-C2-O5-C6 0°; C2-O5-C6-C7 -85°; O5-C6-C7-C8 -86°, 0.032